# Computed geometry and vibrations of CN(C)CC(=O)/C=C/CC#N, C8H12N2O (isolated molecules, Å, at the energy minimum)

Frequencies (harmonic, cm-1): 24, 44, 63, 97, 119, 171, 204, 221, 255, 265, 334, 355, 364, 381, 403, 478, 581, 629, 675, 792, 865, 892, 932, 969, 992, 1020, 1044, 1072, 1077, 1123, 1152, 1203, 1205, 1242, 1297, 1305, 1315, 1334, 1370, 1383, 1447, 1466, 1466, 1484, 1492, 1504, 1507, 1519, 1688, 1757, 2304, 2950, 2954, 2971, 3051, 3051, 3078, 3080, 3087, 3124, 3128, 3173, 3196
Zero-point energy: 5.190 eV
Entropy at 298.15 K (vibrations below 60 cm^-1 counted as 60): 463.2 J/(mol K)
Rotational constants (GHz): 1.509, 0.613, 0.483

23
C8H12N2O
N -0.9727 2.3399 3.1638
C -0.7589 -0.0629 -1.2196
H 1.3682 -3.4817 -0.2112
C -0.8859 0.8892 -0.0823
C -1.2638 2.1471 -0.3099
H -1.4679 2.4506 -1.3301
H 1.8674 -2.7409 1.3218
N 0.8103 -1.4467 0.0777
H 0.1734 -3.1709 1.0672
H 1.8198 0.1272 -0.8668
H -0.7640 4.0441 0.5314
H 2.8018 -0.8463 0.2287
H -2.4479 3.6090 0.6983
C 2.0120 -0.8872 -0.5188
H -0.6477 0.5274 0.9092
H -1.1230 -1.9895 -0.4390
C 1.0683 -2.7827 0.5840
C -0.2744 -1.4600 -0.8824
C -1.4338 3.2075 0.7380
H -0.0173 -1.9632 -1.8252
C -1.1769 2.7318 2.0962
H 2.3665 -1.4830 -1.3734
O -1.0535 0.2412 -2.3574